Computed heats of reaction (gas phase, 298.15 K, machine-learned potential, ±0.7 kcal/mol)

reaction	type	heat of reaction (kcal/mol)	ΔG (kcal/mol)	log10 K
CS(=O)(=O)OCC[SiH3] + ClCl = O=S(=O)(CCl)OCC[SiH3] + Cl	chlorination of a saturated carbon	-21.8	-20.7	15.2
CS(=O)(=O)OCC[SiH3] + ClCl = CS(=O)(=O)OCC([SiH3])Cl + Cl	chlorination of a saturated carbon	-26.3	-25.0	18.3
CS(=O)(=O)OCCc1ccc(C#N)cc1 + C = C#N + Cc1ccc(CCOS(C)(=O)=O)cc1	exchange of groups with methane	8.4	7.4	-5.4
CS(=O)(=O)OCCc1ccc(C#N)cc1 + O = CS(=O)(=O)O + N#Cc1ccc(CCO)cc1	hydrolysis of the sulfonate or sulfate	4.7	2.2	-1.6
CS(=O)(=O)OCCc1ccc(Cl)cc1 + C = CCc1ccc(Cl)cc1 + COS(C)(=O)=O	exchange of groups with methane	6.6	2.7	-2.0
CS(=O)(=O)OCCc1ccc(Cl)cc1 + O = CS(=O)(=O)O + OCCc1ccc(Cl)cc1	hydrolysis of the sulfonate or sulfate	4.8	2.3	-1.7
CS(=O)(=O)OCCc1ccc(N)cc1 + ClCl = CS(=O)(=O)OCCc1ccc(N)c(Cl)c1 + Cl	chlorination of the aromatic ring	-30.1	-29.2	21.4
CS(=O)(=O)OCCc1ccc(N)cc1 + N = NCCc1ccc(N)cc1 + CS(=O)(=O)O	exchange of methylsulfonyloxy for amino	3.2	0.8	-0.6
CS(=O)(=O)OCCc1ccco1 + O[N+](=O)[O-] = CS(=O)(=O)OCCc1ccc([N+](=O)[O-])o1 + O	nitration of the aromatic ring with nitric acid	-26.0	-24.1	17.7
CS(=O)(=O)OCCc1ccco1 + ClCl = CS(=O)(=O)OCCc1ccc(Cl)o1 + Cl	chlorination of the aromatic ring	-26.4	-25.7	18.8
CSC(C)OS(C)(=O)=O + C = CC + CSCOS(C)(=O)=O	exchange of groups with methane	7.7	6.5	-4.8
CSC(C)OS(C)(=O)=O + O = CS(=O)(=O)O + CSC(C)O	hydrolysis of the sulfonate or sulfate	2.7	1.1	-0.8
C[Si](C)(C)CCOS(C)(=O)=O + ClCl = C[Si](C)(C)C(Cl)COS(C)(=O)=O + Cl	chlorination of a saturated carbon	-28.0	-27.7	20.3
C[Si](C)(C)CCOS(C)(=O)=O + C = CCOS(C)(=O)=O + C[Si](C)(C)C	exchange of groups with methane	0.8	-1.3	0.9
Cc1ccc(C(C)OS(C)(=O)=O)cc1 + O[N+](=O)[O-] = Cc1ccc(C(C)OS(C)(=O)=O)c([N+](=O)[O-])c1 + O	nitration of the aromatic ring with nitric acid	-26.9	-25.1	18.4
Cc1ccc(C(C)OS(C)(=O)=O)cc1 + C = CCOS(C)(=O)=O + Cc1ccc(C)cc1	exchange of groups with methane	6.8	2.8	-2.1
Cc1ccc(CCOS(C)(=O)=O)cc1 + ClCl = Cc1ccc(CC(Cl)OS(C)(=O)=O)cc1 + Cl	chlorination of a saturated carbon	-29.9	-29.1	21.3
Cc1ccc(CCOS(C)(=O)=O)cc1 + ClCl = Cc1ccc(CCOS(C)(=O)=O)c(Cl)c1 + Cl	chlorination of the aromatic ring	-29.6	-29.0	21.3
C#CCCCO[N+](=O)[O-] + ClCl = C#CC(Cl)CCO[N+](=O)[O-] + Cl	chlorination of a saturated carbon	-26.1	-25.5	18.7
C#CCCCO[N+](=O)[O-] + C = C#CCCC + CO[N+](=O)[O-]	exchange of groups with methane	5.4	3.3	-2.4
C=CCC(C)O[N+](=O)[O-] + Br = CC(Br)CC(C)O[N+](=O)[O-]	addition of hydrogen bromide to the C=C bond	-19.0	-7.8	5.7
C=CCC(C)O[N+](=O)[O-] + Br = CC(CCCBr)O[N+](=O)[O-]	addition of hydrogen bromide to the C=C bond	-17.4	-6.0	4.4
C=CCCCO[N+](=O)[O-] + O = O=[N+]([O-])OCCCCCO	addition of water to the C=C bond	-7.9	2.8	-2.0
C=CCCCO[N+](=O)[O-] + C=CC=C = O=[N+]([O-])OCCCC1CC=CCC1	Diels-Alder reaction with 1,3-butadiene	-39.0	-24.1	17.7